## Electron affinities of radicals (calculated, gas phase, 298.15 K, ±1.8 kJ/mol)

| radical | anion | electron affinity (kJ/mol) |
| --- | --- | --- |
| Cc1nc(CC[O])nnc1C(C)(C)C | Cc1nc(CC[O-])nnc1C(C)(C)C | 202.5 |
| O=C([CH]CO)CBr | O=C([CH-]CO)CBr | 245.8 |
| O=C([CH]Br)CCO | O=C([CH-]Br)CCO | 251.3 |
| [O]CCC(=O)CBr | O=C(CBr)CC[O-] | 257.0 |